Computed effects of one substituent (gas phase, 298.15 K, ±1.9 kJ/mol)

Bond dissociation enthalpy

substituent,molecule,product,bond dissociation enthalpy (kJ/mol)
dimethylamino,CN(C)CC(=O)C[N+](=O)[O-],CN(C)[CH]C(=O)C[N+](=O)[O-] + [H],319
hydroxy,O=C(CO)C[N+](=O)[O-],O=C([CH]O)C[N+](=O)[O-] + [H],332
acetamido,CC(=O)NCC(=O)C[N+](=O)[O-],CC(=O)N[CH]C(=O)C[N+](=O)[O-] + [H],340
mercapto,O=C(CS)C[N+](=O)[O-],O=C([CH]S)C[N+](=O)[O-] + [H],358
methyl,CCC(=O)C[N+](=O)[O-],C[CH]C(=O)C[N+](=O)[O-] + [H],379
fluoro,O=C(CF)C[N+](=O)[O-],O=C([CH]F)C[N+](=O)[O-] + [H],382
acetyl,CC(=O)CC(=O)C[N+](=O)[O-],CC(=O)[CH]C(=O)C[N+](=O)[O-] + [H],384
carbamoyl,NC(=O)CC(=O)C[N+](=O)[O-],NC(=O)[CH]C(=O)C[N+](=O)[O-] + [H],384

substituent,molecule,product,bond dissociation enthalpy (kJ/mol)
amino,C#CC(N)C(=O)NCN,C#CC(N)C([NH])=O + [CH2]N,394
cyclopropyl,C#CC(N)C(=O)NCC1CC1,C#CC(N)C([NH])=O + [CH2]C1CC1,399
methyl,C#CC(N)C(=O)NCC,C#CC(N)C([NH])=O + [CH2]C,409
ethyl,C#CC(N)C(=O)NCCC,C#CC(N)C([NH])=O + [CH2]CC,411
hydroxy,C#CC(N)C(=O)NCO,C#CC(N)C([NH])=O + [CH2]O,417
hydroxymethyl,C#CC(N)C(=O)NCCO,C#CC(N)C([NH])=O + [CH2]CO,418
benzyl,C#CC(N)C(=O)NCCc1ccccc1,C#CC(N)C([NH])=O + [CH2]Cc1ccccc1,419
acetoxy,C#CC(N)C(=O)NCOC(C)=O,C#CC(N)C([NH])=O + [CH2]OC(C)=O,421

Proton affinity

substituent,molecule,product,proton affinity (kJ/mol)
nitro,CCCOC[N+](=O)[O-],CCC[OH+]C[N+](=O)[O-],759
bromo,CCCOCBr,CCC[OH+]CBr,772
chloro,CCCOCCl,CCC[OH+]CCl,775
H,CCCOC,CCC[OH+]C,816
carboxy,CCCOCC(=O)O,CCC[OH+]CC(=O)O,827
methyl,CCCOCC,CCC[OH+]CC,832
propynyl,CC#CCOCCC,CC#CC[OH+]CCC,833
tert-butyl,CCCOCC(C)(C)C,CCC[OH+]CC(C)(C)C,841